## Effects of one substituent, calculated (isolated molecules, 298.15 K, machine-learned potential, ±0.7 kcal/mol)

### Addition of hydrogen cyanide to the carbonyl group with C#N

substituent,molecule,product,reaction enthalpy (kcal/mol)
chloro,COC(=O)CC(=O)c1cccc(Cl)c1,COC(=O)CC(O)(C#N)c1cccc(Cl)c1,-11.3
fluoro,COC(=O)CC(=O)c1cccc(F)c1,COC(=O)CC(O)(C#N)c1cccc(F)c1,-11.3
nitro,COC(=O)CC(=O)c1cccc([N+](=O)[O-])c1,COC(=O)CC(O)(C#N)c1cccc([N+](=O)[O-])c1,-11.2
amino,COC(=O)CC(=O)c1cccc(N)c1,COC(=O)CC(O)(C#N)c1cccc(N)c1,-11.1
methyl,COC(=O)CC(=O)c1cccc(C)c1,COC(=O)CC(O)(C#N)c1cccc(C)c1,-11.0
dimethylamino,COC(=O)CC(=O)c1cccc(N(C)C)c1,COC(=O)CC(O)(C#N)c1cccc(N(C)C)c1,-10.9
methoxy,COC(=O)CC(=O)c1cccc(OC)c1,COC(=O)CC(O)(C#N)c1cccc(OC)c1,-10.7
vinyl,C=Cc1cccc(C(=O)CC(=O)OC)c1,C=Cc1cccc(C(O)(C#N)CC(=O)OC)c1,-10.7
isopropyl,COC(=O)CC(=O)c1cccc(C(C)C)c1,COC(=O)CC(O)(C#N)c1cccc(C(C)C)c1,-10.7
hydroxy,COC(=O)CC(=O)c1cccc(O)c1,COC(=O)CC(O)(C#N)c1cccc(O)c1,-10.6
tert-butyl,COC(=O)CC(=O)c1cccc(C(C)(C)C)c1,COC(=O)CC(O)(C#N)c1cccc(C(C)(C)C)c1,-10.6
carbamoyl,COC(=O)CC(=O)c1cccc(C(N)=O)c1,COC(=O)CC(O)(C#N)c1cccc(C(N)=O)c1,-10.1

### Bond dissociation enthalpy

substituent,molecule,product,bond dissociation enthalpy (kcal/mol)
acetyl,CC(=O)C(C)NC(=O)c1ccccc1,C[CH]C(C)=O + [NH]C(=O)c1ccccc1,87.9
methoxycarbonyl,COC(=O)C(C)NC(=O)c1ccccc1,C[CH]C(=O)OC + [NH]C(=O)c1ccccc1,88.9
methylthio,CSC(C)NC(=O)c1ccccc1,C[CH]SC + [NH]C(=O)c1ccccc1,89.5
nitro,CC(NC(=O)c1ccccc1)[N+](=O)[O-],C[CH][N+](=O)[O-] + [NH]C(=O)c1ccccc1,92.5
chloro,CC(Cl)NC(=O)c1ccccc1,C[CH]Cl + [NH]C(=O)c1ccccc1,93.3
H,CCNC(=O)c1ccccc1,[CH2]C + [NH]C(=O)c1ccccc1,94.2
trifluoromethyl,CC(NC(=O)c1ccccc1)C(F)(F)F,C[CH]C(F)(F)F + [NH]C(=O)c1ccccc1,94.3
methyl,CC(C)NC(=O)c1ccccc1,C[CH]C + [NH]C(=O)c1ccccc1,94.5
tert-butyl,CC(NC(=O)c1ccccc1)C(C)(C)C,C[CH]C(C)(C)C + [NH]C(=O)c1ccccc1,94.8
benzyl,CC(Cc1ccccc1)NC(=O)c1ccccc1,C[CH]Cc1ccccc1 + [NH]C(=O)c1ccccc1,96.6
methylsulfonyl,CC(NC(=O)c1ccccc1)S(C)(=O)=O,C[CH]S(C)(=O)=O + [NH]C(=O)c1ccccc1,97.0
fluoro,CC(F)NC(=O)c1ccccc1,C[CH]F + [NH]C(=O)c1ccccc1,98.9

### Proton affinity

substituent,molecule,product,proton affinity (kcal/mol)
trifluoromethyl,O=C(Cc1cccs1)C(=O)CC(F)(F)F,O=C(CC(F)(F)F)C(=[OH+])Cc1cccs1,189.8
4-pyridyl,O=C(Cc1ccncc1)C(=O)Cc1cccs1,O=C(Cc1ccncc1)C(=[OH+])Cc1cccs1,193.2
vinyl,C=CCC(=O)C(=O)Cc1cccs1,C=CCC(=O)C(=[OH+])Cc1cccs1,194.3
H,CC(=O)C(=O)Cc1cccs1,CC(=O)C(=[OH+])Cc1cccs1,195.1
4-chlorophenyl,O=C(Cc1ccc(Cl)cc1)C(=O)Cc1cccs1,O=C(Cc1ccc(Cl)cc1)C(=[OH+])Cc1cccs1,195.1
phenoxy,O=C(COc1ccccc1)C(=O)Cc1cccs1,O=C(COc1ccccc1)C(=[OH+])Cc1cccs1,199.9
benzyl,O=C(CCc1ccccc1)C(=O)Cc1cccs1,O=C(CCc1ccccc1)C(=[OH+])Cc1cccs1,202.4
oxiranyl,O=C(Cc1cccs1)C(=O)CC1CO1,O=C(CC1CO1)C(=[OH+])Cc1cccs1,205.5